## Vibrations (computed, isolated molecules, harmonic)

### C[Si](C)(C)[C@H]1C[C@H](F)N[C@@H]1OC(F)(F)F, C8H15F4NOSi

Harmonic vibrations (cm^-1): 27, 36, 38, 71, 94, 106, 134, 148, 157, 164, 170, 175, 183, 212, 234, 293, 347, 351, 418, 440, 462, 510, 562, 612, 625, 646, 674, 678, 685, 704, 705, 759, 767, 818, 835, 849, 860, 866, 882, 897, 954, 988, 1001, 1033, 1061, 1112, 1160, 1177, 1189, 1225, 1268, 1291, 1294, 1299, 1300, 1302, 1326, 1344, 1378, 1413, 1436, 1458, 1459, 1460, 1470, 1472, 1476, 1483, 1491, 3027, 3027, 3028, 3057, 3065, 3081, 3108, 3110, 3111, 3111, 3112, 3113, 3120, 3136, 3617
Zero-point energy: 612 kJ/mol
Entropy at 298.15 K (vibrations below 60 cm^-1 counted as 60): 561.3 J/(mol K)
Rotational constants (GHz): 0.675, 0.388, 0.293

### C[Si](C)(C)[C@H]1C[C@@H](F)N[C@@H]1OC(F)(F)F, C8H15F4NOSi

Harmonic vibrations (cm^-1): 10, 33, 48, 66, 84, 119, 147, 149, 163, 168, 177, 195, 201, 213, 247, 266, 300, 338, 394, 450, 454, 472, 539, 597, 628, 642, 678, 681, 687, 703, 707, 762, 766, 813, 829, 837, 858, 868, 876, 892, 965, 978, 998, 1025, 1050, 1100, 1168, 1185, 1189, 1243, 1253, 1268, 1291, 1294, 1299, 1303, 1329, 1344, 1385, 1410, 1437, 1455, 1458, 1460, 1468, 1472, 1476, 1492, 1498, 3026, 3027, 3032, 3066, 3076, 3093, 3099, 3106, 3109, 3110, 3112, 3112, 3129, 3135, 3643
Zero-point energy: 611 kJ/mol
Entropy at 298.15 K (vibrations below 60 cm^-1 counted as 60): 561.0 J/(mol K)
Rotational constants (GHz): 0.735, 0.373, 0.297

### C[Si](C)(C)[C@@H]1C[C@@](N)(N(C#N)C(=O)c2onnc2OC(F)(F)F)C1, C12H16F3N5O3Si

Harmonic vibrations (cm^-1): 17, 20, 34, 37, 50, 52, 60, 82, 102, 119, 126, 128, 138, 147, 158, 164, 164, 171, 189, 200, 213, 251, 273, 307, 321, 328, 338, 375, 401, 411, 427, 459, 476, 498, 518, 540, 556, 567, 621, 628, 655, 669, 676, 696, 701, 702, 710, 733, 761, 763, 770, 775, 800, 823, 843, 855, 857, 867, 875, 886, 932, 978, 1007, 1010, 1023, 1032, 1105, 1131, 1150, 1211, 1230, 1233, 1258, 1260, 1264, 1266, 1289, 1291, 1292, 1298, 1304, 1321, 1336, 1364, 1411, 1451, 1455, 1460, 1461, 1466, 1471, 1475, 1475, 1489, 1654, 1669, 1759, 2284, 3026, 3026, 3031, 3050, 3066, 3078, 3107, 3107, 3110, 3111, 3112, 3122, 3126, 3136, 3504, 3601
Zero-point energy: 759 kJ/mol
Entropy at 298.15 K (vibrations below 60 cm^-1 counted as 60): 720.5 J/(mol K)
Rotational constants (GHz): 0.430, 0.110, 0.098

### C[Si](C)(C)[C@H]1C[C@@H](NC(=O)c2ccno2)C[C@H]1CC(=O)C1CCC1, C18H28N2O3Si

Harmonic vibrations (cm^-1): 13, 20, 22, 29, 32, 45, 64, 65, 77, 92, 107, 120, 133, 144, 147, 157, 159, 165, 176, 190, 203, 216, 230, 236, 284, 294, 307, 326, 379, 392, 432, 449, 464, 492, 542, 560, 598, 620, 627, 634, 638, 680, 686, 698, 702, 739, 764, 777, 778, 785, 804, 833, 839, 857, 859, 861, 872, 886, 898, 918, 921, 928, 936, 937, 941, 943, 962, 994, 1007, 1011, 1022, 1036, 1039, 1073, 1086, 1106, 1107, 1147, 1157, 1167, 1189, 1210, 1216, 1232, 1237, 1241, 1254, 1255, 1264, 1276, 1279, 1282, 1288, 1290, 1291, 1297, 1304, 1320, 1334, 1343, 1356, 1363, 1388, 1408, 1409, 1448, 1460, 1462, 1462, 1471, 1474, 1477, 1484, 1488, 1493, 1499, 1504, 1518, 1557, 1651, 1739, 1762, 2975, 3014, 3016, 3018, 3025, 3026, 3027, 3056, 3058, 3063, 3063, 3070, 3076, 3080, 3103, 3106, 3108, 3108, 3109, 3112, 3118, 3119, 3126, 3130, 3144, 3256, 3297, 3626
Zero-point energy: 1148 kJ/mol
Entropy at 298.15 K (vibrations below 60 cm^-1 counted as 60): 744.9 J/(mol K)
Rotational constants (GHz): 0.271, 0.106, 0.082

### C[Si](C)(C)[C@@H]1C[C@@H](NCc2ccccc2)C1, C14H23NSi

Harmonic vibrations (cm^-1): 16, 24, 27, 56, 81, 105, 145, 148, 153, 164, 185, 198, 201, 208, 220, 263, 298, 325, 369, 411, 443, 462, 496, 577, 604, 628, 642, 667, 674, 698, 700, 711, 751, 759, 761, 779, 837, 845, 858, 862, 862, 871, 906, 928, 941, 982, 990, 991, 1006, 1017, 1020, 1032, 1047, 1063, 1089, 1105, 1157, 1172, 1193, 1196, 1198, 1236, 1244, 1263, 1270, 1282, 1286, 1287, 1294, 1299, 1329, 1349, 1369, 1403, 1459, 1460, 1460, 1469, 1470, 1477, 1484, 1487, 1500, 1504, 1509, 1533, 1634, 1654, 2962, 3022, 3025, 3025, 3027, 3034, 3047, 3061, 3074, 3086, 3098, 3103, 3106, 3107, 3108, 3108, 3110, 3166, 3179, 3189, 3198, 3206, 3512
Zero-point energy: 889 kJ/mol
Entropy at 298.15 K (vibrations below 60 cm^-1 counted as 60): 576.0 J/(mol K)
Rotational constants (GHz): 0.785, 0.247, 0.223

### C[Si](C)(C)[C@H]1C[C@@H](NN)[C@H]([Si](C)(C)C)c2occ(O)c2[C@H]1S, C15H30N2O2SSi2

Harmonic vibrations (cm^-1): 22, 36, 47, 58, 68, 79, 101, 106, 120, 145, 148, 155, 159, 166, 170, 172, 180, 186, 187, 192, 200, 203, 214, 216, 222, 230, 241, 260, 282, 291, 306, 320, 361, 380, 387, 403, 423, 480, 482, 529, 542, 560, 608, 615, 635, 638, 677, 678, 682, 695, 696, 699, 701, 704, 717, 731, 751, 755, 766, 770, 792, 801, 819, 838, 857, 863, 866, 866, 874, 890, 909, 921, 929, 975, 992, 1046, 1077, 1097, 1130, 1146, 1171, 1175, 1187, 1203, 1224, 1251, 1259, 1285, 1285, 1286, 1288, 1290, 1294, 1297, 1306, 1318, 1333, 1346, 1365, 1380, 1387, 1406, 1458, 1458, 1459, 1460, 1461, 1463, 1467, 1468, 1470, 1472, 1473, 1477, 1480, 1481, 1518, 1628, 1680, 1700, 2636, 2931, 2986, 3009, 3021, 3022, 3022, 3023, 3026, 3028, 3034, 3039, 3052, 3100, 3102, 3104, 3105, 3105, 3106, 3107, 3108, 3111, 3116, 3117, 3121, 3297, 3414, 3503, 3556, 3726
Zero-point energy: 1138 kJ/mol
Entropy at 298.15 K (vibrations below 60 cm^-1 counted as 60): 752.1 J/(mol K)
Rotational constants (GHz): 0.263, 0.205, 0.161